Molecules in contact (calculated, isolated molecules, best geometry found, against the relaxed molecules far apart, machine-learned potential, ±0.1 kcal/mol):

pair                                                  energy gained on contact (kcal/mol)  closest contact
C=CCCN=O with acetylene (C#C)                         2.9                                  N···H 2.50 Å
Cc1ccco1 with thiophene (c1ccsc1)                     3.1                                  O···H 2.68 Å
furan (c1ccoc1) with methyl formate (COC=O)           3.4                                  H···O 2.39 Å
CC(C)/C=C/N with ethylene oxide (C1CO1)               5.3                                  H···O 2.16 Å
methylamine (CN) with dimethyl sulfone (CS(C)(=O)=O)  6.7                                  H···O 2.26 Å
N#CC1=C[C@@H]1[SiH3] with acetic acid (CC(=O)O)       7.2                                  N···H 2.05 Å
CC[C@@H](Br)OC with formamide (NC=O)                  7.5                                  H···O 2.29 Å
fluoride ([F-]) with acetonitrile (CC#N)              24.3                                 F···H 1.50 Å